Vibrations (calculated, gas phase, harmonic):

FC[C@@H](F)[C@@H]1C[C@@H](F)CS1, C6H9F3S

Vibrational wavenumbers, cm⁻¹: 59, 70, 102, 127, 150, 244, 272, 358, 373, 401, 430, 510, 561, 678, 762, 787, 858, 899, 907, 945, 1004, 1039, 1065, 1099, 1110, 1135, 1146, 1156, 1223, 1238, 1266, 1291, 1311, 1342, 1350, 1372, 1380, 1406, 1453, 1471, 1485, 1498, 3053, 3058, 3067, 3076, 3082, 3092, 3120, 3131, 3143
Zero-point energy: 389.7 kJ/mol
Entropy at 298.15 K (vibrations below 60 cm^-1 counted as 60): 418.9 J/(mol K)
Rotational constants (GHz): 2.183, 0.647, 0.549

FC[C@@H](F)[C@H]1C[C@@H](F)CS1, C6H9F3S

Vibrational wavenumbers, cm⁻¹: 47, 76, 110, 133, 179, 232, 289, 376, 399, 403, 417, 572, 616, 688, 775, 803, 852, 875, 901, 942, 962, 1003, 1031, 1055, 1096, 1130, 1133, 1185, 1209, 1254, 1269, 1284, 1295, 1350, 1358, 1380, 1381, 1404, 1426, 1473, 1485, 1511, 3067, 3072, 3075, 3095, 3097, 3114, 3126, 3133, 3138
Zero-point energy: 390.4 kJ/mol
Entropy at 298.15 K (vibrations below 60 cm^-1 counted as 60): 413.2 J/(mol K)
Rotational constants (GHz): 1.656, 0.877, 0.713

FC[C@@H](F)[C@H]1C[C@H](F)CS1, C6H9F3S

Vibrational wavenumbers, cm⁻¹: 54, 75, 112, 120, 155, 220, 279, 321, 372, 427, 481, 517, 635, 676, 708, 794, 863, 896, 905, 947, 1004, 1022, 1046, 1070, 1109, 1134, 1151, 1166, 1225, 1265, 1281, 1290, 1296, 1341, 1347, 1376, 1382, 1399, 1447, 1473, 1486, 1500, 3052, 3061, 3064, 3068, 3075, 3092, 3122, 3126, 3142
Zero-point energy: 389.8 kJ/mol
Entropy at 298.15 K (vibrations below 60 cm^-1 counted as 60): 417.5 J/(mol K)
Rotational constants (GHz): 2.330, 0.623, 0.589

O=C(OCO)c1cccc(O)c1, C8H8O4

Vibrational wavenumbers, cm⁻¹: 45, 68, 124, 176, 182, 234, 296, 315, 359, 413, 437, 493, 528, 542, 554, 590, 690, 695, 775, 820, 826, 901, 905, 927, 988, 998, 1016, 1073, 1100, 1118, 1144, 1178, 1201, 1266, 1311, 1327, 1351, 1361, 1421, 1461, 1494, 1521, 1538, 1651, 1658, 1755, 3076, 3178, 3186, 3196, 3212, 3230, 3796, 3840
Zero-point energy: 404.0 kJ/mol
Entropy at 298.15 K (vibrations below 60 cm^-1 counted as 60): 423.9 J/(mol K)
Rotational constants (GHz): 2.431, 0.486, 0.416

CC(=O)c1ccnc2nc(C(C)(C)C)cnc12, C13H15N3O

Vibrational wavenumbers, cm⁻¹: 33, 39, 54, 115, 123, 152, 188, 194, 208, 227, 266, 271, 289, 319, 334, 346, 372, 397, 426, 453, 498, 520, 548, 562, 572, 606, 662, 670, 694, 727, 837, 846, 848, 886, 950, 951, 960, 967, 968, 986, 997, 1008, 1046, 1048, 1050, 1086, 1143, 1186, 1228, 1245, 1257, 1272, 1305, 1334, 1353, 1392, 1400, 1401, 1409, 1424, 1433, 1463, 1478, 1484, 1484, 1490, 1491, 1507, 1511, 1520, 1529, 1601, 1611, 1638, 1748, 3031, 3033, 3043, 3058, 3109, 3112, 3112, 3114, 3122, 3135, 3137, 3166, 3170, 3172, 3213
Zero-point energy: 684.0 kJ/mol
Entropy at 298.15 K (vibrations below 60 cm^-1 counted as 60): 522.0 J/(mol K)
Rotational constants (GHz): 0.990, 0.287, 0.237

COC[C@@H](O)[C@@H](C)O, C5H12O3

Vibrational wavenumbers, cm⁻¹: 69, 96, 143, 182, 220, 231, 278, 298, 339, 372, 424, 452, 614, 650, 755, 797, 907, 961, 986, 1033, 1078, 1095, 1131, 1171, 1175, 1191, 1233, 1252, 1301, 1322, 1348, 1389, 1406, 1415, 1435, 1466, 1482, 1497, 1501, 1506, 1508, 1523, 2984, 3004, 3006, 3044, 3050, 3054, 3068, 3131, 3141, 3146, 3750, 3769
Zero-point energy: 462.8 kJ/mol
Entropy at 298.15 K (vibrations below 60 cm^-1 counted as 60): 396.1 J/(mol K)
Rotational constants (GHz): 3.589, 1.259, 1.126